**Vibrations, calculated (isolated molecules, harmonic)**

O=S(=O)(Nc1cccnc1)[C@@H]1OCS[C@@H]2C[C@H]3NCC[C@@H]3[C@H]12, C14H19N3O3S2:

Harmonic vibrations (cm^-1): 13, 27, 31, 37, 88, 102, 124, 134, 138, 155, 177, 213, 224, 251, 284, 296, 327, 343, 367, 394, 415, 446, 474, 499, 508, 536, 548, 571, 588, 614, 624, 652, 669, 695, 724, 747, 792, 801, 808, 839, 852, 878, 887, 904, 916, 926, 930, 941, 947, 968, 974, 994, 1001, 1004, 1025, 1041, 1045, 1062, 1082, 1128, 1135, 1139, 1152, 1175, 1186, 1201, 1207, 1213, 1228, 1235, 1247, 1254, 1262, 1277, 1282, 1291, 1305, 1308, 1319, 1336, 1344, 1355, 1363, 1381, 1387, 1404, 1418, 1429, 1436, 1442, 1482, 1498, 1506, 1509, 1518, 1533, 1629, 1637, 2978, 2995, 3012, 3042, 3042, 3055, 3079, 3080, 3086, 3094, 3099, 3112, 3140, 3148, 3181, 3207, 3228, 3558, 3561
Zero-point energy: 209.4 kcal/mol
Entropy at 298.15 K (vibrations below 60 cm^-1 counted as 60): 593.6 J/(mol K)
Rotational constants (GHz): 0.406, 0.195, 0.168

O=S(=O)(Nc1cccnc1)c1ccccn1, C10H9N3O2S:

Harmonic vibrations (cm^-1): 28, 31, 50, 114, 127, 164, 223, 276, 294, 322, 361, 401, 410, 414, 484, 504, 556, 570, 616, 623, 643, 682, 723, 752, 759, 788, 814, 856, 912, 922, 932, 970, 989, 1004, 1010, 1021, 1042, 1062, 1063, 1108, 1135, 1153, 1167, 1211, 1219, 1254, 1283, 1284, 1319, 1340, 1390, 1435, 1465, 1486, 1490, 1519, 1616, 1629, 1630, 1637, 3158, 3181, 3186, 3201, 3206, 3217, 3226, 3228, 3549
Zero-point energy: 116.4 kcal/mol
Entropy at 298.15 K (vibrations below 60 cm^-1 counted as 60): 476.3 J/(mol K)
Rotational constants (GHz): 0.695, 0.433, 0.337

O=S(=O)(Nc1cccnc1)c1ccsn1, C8H7N3O2S2:

Harmonic vibrations (cm^-1): 26, 29, 46, 118, 130, 152, 232, 282, 300, 326, 383, 406, 415, 486, 492, 546, 561, 617, 644, 663, 673, 693, 724, 767, 812, 840, 853, 856, 911, 911, 931, 935, 971, 1004, 1042, 1063, 1083, 1136, 1178, 1211, 1222, 1254, 1282, 1340, 1345, 1391, 1421, 1440, 1486, 1505, 1519, 1630, 1637, 3160, 3182, 3208, 3227, 3243, 3261, 3555
Zero-point energy: 95.4 kcal/mol
Entropy at 298.15 K (vibrations below 60 cm^-1 counted as 60): 471.5 J/(mol K)
Rotational constants (GHz): 0.695, 0.431, 0.327